# Calculated acidities of ONc1nc(O)no1 (gas phase, 298.15 K, ±0.5 kcal/mol)

ion formed,atom,deprotonation enthalpy (kcal/mol)
[O-]c1noc(NO)n1,O,331.7
O[N-]c1nc(O)no1,N,332.9
[O-]Nc1nc(O)no1,O,345.7